Computed positions (Å) and forces (kJ/mol/Å, ±0.9), one bond to hydrogen stretched or pressed. Atoms in the order of the SMILES, hydrogens last

| molecule | bond | relaxed length (Å) | length (Å) | force on H, away from its neighbour (kJ/mol/Å) | energy above the relaxed shape (kJ/mol) |
| --- | --- | --- | --- | --- | --- |
| COc1ccc(BCC(C)(C)C)cc1 | B7–H20 | 1.198 | 1.319 | -194.2 | 12.8 |

## COc1ccc(BCC(C)(C)C)cc1

atom x y z Fx Fy Fz
C1 4.323 3.679 -1.983 -0.8 1.8 -0.1
O2 3.416 3.660 -0.894 0.5 -1.7 -1.8
C3 2.566 2.610 -0.816 1.3 0.9 1.1
C4 2.527 1.559 -1.729 0.0 -0.5 0.1
C5 1.605 0.534 -1.537 2.7 0.4 -3.7
C6 0.714 0.516 -0.459 -1.9 -9.7 -8.7
B7 -0.291 -0.642 -0.302 7.3 -120.9 -122.1
C8 -1.318 -0.703 0.882 -3.2 -7.5 -3.4
C9 -2.227 -1.934 1.015 0.5 -2.1 -1.4
C10 -3.122 -1.767 2.241 -3.6 0.7 -1.3
C11 -3.105 -2.076 -0.226 2.1 -0.2 -2.0
C12 -1.376 -3.190 1.188 0.5 2.1 1.6
C13 0.786 1.597 0.443 -2.4 -1.2 3.6
C14 1.689 2.625 0.275 0.2 2.1 0.1
H15 3.792 3.710 -2.935 0.1 -0.1 0.4
H16 4.910 4.584 -1.865 -0.7 -1.2 0.1
H17 4.981 2.810 -1.962 0.3 -0.2 0.6
H18 3.196 1.529 -2.575 -0.6 -0.2 -0.1
H19 1.576 -0.280 -2.251 -0.7 0.6 1.8
H20 -0.254 -1.582 -1.226 -3.6 139.3 135.3
H21 -0.767 -0.566 1.823 1.4 -0.2 -2.0
H22 -1.948 0.197 0.811 1.3 -0.2 -1.5
H23 -3.779 -2.630 2.367 1.5 1.5 -0.2
H24 -2.523 -1.662 3.147 0.5 -0.1 1.4
H25 -3.748 -0.877 2.144 1.2 -1.4 0.7
H26 -3.770 -2.936 -0.128 -1.0 -0.9 0.3
H27 -2.502 -2.216 -1.124 -0.9 0.5 2.5
H28 -3.723 -1.188 -0.367 -0.9 0.8 0.5
H29 -0.743 -3.109 2.073 -0.6 -0.5 0.2
H30 -2.008 -4.071 1.305 -0.9 -1.0 0.3
H31 -0.731 -3.350 0.324 0.4 -0.1 -1.3
H32 0.116 1.626 1.293 0.4 0.2 -0.8
H33 1.744 3.455 0.966 -0.5 -1.2 -0.2